Isomers of C4H8O4S, computed (gas phase, 298.15 K, machine-learned potential, ±0.19 kcal/mol)

isomer,ΔH relative to the lowest isomer listed (kcal/mol)
C/C=C/COS(=O)(=O)O,0.0
C/C=C\COS(=O)(=O)O,1.1